Bond lengths and angles, computed (gas phase, atoms numbered as in the SMILES, hydrogens last)

CCCOC(=O)OCCl

bond	length (Å)
C1-C2	1.522
C2-C3	1.509
C3-O4	1.444
O4-C5	1.322
C5=O6	1.199
C5-O7	1.351
O7-C8	1.401
C8-Cl9	1.778

angle	value (degrees)
C1-C2-C3	112.7
C2-C3-O4	107.2
C3-O4-C5	114.3
O4-C5-O6	127.1
O4-C5-O7	107.4
O6-C5-O7	125.4
C5-O7-C8	114.6
O7-C8-Cl9	111.2

CCCOC(=O)OCNC(C)=O

bond	length (Å)
C1-C2	1.522
C2-C3	1.512
C3-O4	1.440
O4-C5	1.326
C5=O6	1.209
C5-O7	1.332
O7-C8	1.442
C8-N9	1.419
N9-C10	1.373
C10-C11	1.507
C10=O12	1.214

angle	value (degrees)
C1-C2-C3	110.6
C2-C3-O4	111.6
C3-O4-C5	115.1
O4-C5-O6	126.3
O4-C5-O7	108.4
O6-C5-O7	125.3
C5-O7-C8	113.5
O7-C8-N9	112.9
C8-N9-C10	121.3
N9-C10-C11	114.9
N9-C10-O12	122.3
C11-C10-O12	122.7

CCCOC(=O)OCO

bond	length (Å)
C1-C2	1.521
C2-C3	1.509
C3-O4	1.443
O4-C5	1.323
C5=O6	1.209
C5-O7	1.331
O7-C8	1.440
C8-O9	1.378

angle	value (degrees)
C1-C2-C3	112.9
C2-C3-O4	107.3
C3-O4-C5	114.6
O4-C5-O6	125.8
O4-C5-O7	109.0
O6-C5-O7	125.2
C5-O7-C8	112.9
O7-C8-O9	112.5

CCCOC(=O)OC[Si](C)(C)C

bond	length (Å)
C1-C2	1.522
C2-C3	1.509
C3-O4	1.439
O4-C5	1.332
C5=O6	1.203
C5-O7	1.334
O7-C8	1.446
C8-Si9	1.888
Si9-C10	1.863
Si9-C11	1.867
Si9-C12	1.863

angle	value (degrees)
C1-C2-C3	112.8
C2-C3-O4	107.3
C3-O4-C5	114.3
O4-C5-O6	126.0
O4-C5-O7	108.0
O6-C5-O7	126.0
C5-O7-C8	114.6
O7-C8-Si9	107.4
C8-Si9-C10	108.6
C8-Si9-C11	107.0
C8-Si9-C12	108.6
C10-Si9-C11	110.9
C10-Si9-C12	110.6
C11-Si9-C12	110.9